Bonds broken and formed, calculated (gas phase, 298.15 K, bond dissociation enthalpies in kcal/mol, ±0.5 kcal/mol):

CC(=O)OC(F)CP(C)C + C -> CC(=O)OC(C)CP(C)C + F; broken C-F in CC(=O)OC(F)CP(C)C 116.0, C-H in C 104.7; formed C-C in CC(=O)OC(C)CP(C)C 88.8, F-H in F 136.3; ΔH 220.7 - 225.1 = -4.4 kcal/mol